**Computed conformers of N/C(=C\c1cccc(/C=N/O)c1)CCC=O (gas phase, atoms numbered as in the SMILES, hydrogens last, ±0.4 kJ/mol)**

conformer: shape, energy above the lowest (kJ/mol)
1: H17-N1-C2-C3 156°; C2-C3-C4-C5 -145°; C7-C8-C9-N10 2°; C9-N10-O11-H24 -180°; N1-C2-C13-C14 -59°; hydrogen bond N1-H···O16 2.17 Å, 0.00
2: H17-N1-C2-C3 -156°; C2-C3-C4-C5 -35°; C7-C8-C9-N10 179°; C9-N10-O11-H24 180°; N1-C2-C13-C14 59°; hydrogen bond N1-H···O16 2.17 Å, 0.45
3: H17-N1-C2-C3 156°; C2-C3-C4-C5 -146°; C7-C8-C9-N10 2°; C9-N10-O11-H24 -180°; N1-C2-C13-C14 86°; hydrogen bond N1-H···O16 2.07 Å, 1.54
4: H17-N1-C2-C3 -22°; C2-C3-C4-C5 145°; C7-C8-C9-N10 -2°; C9-N10-O11-H24 180°; N1-C2-C13-C14 67°, 6.44
5: H17-N1-C2-C3 148°; C2-C3-C4-C5 -145°; C7-C8-C9-N10 2°; C9-N10-O11-H24 179°; N1-C2-C13-C14 -73°, 9.82